Geometry, computed (gas phase, Å, at the energy minimum)

C=CN[C@H](Cl)C(=O)O, C4H6ClNO2

Rotational constants (GHz): 2.597, 1.221, 0.978

14
C4H6ClNO2
Cl 2.0786 -0.2187 -0.2218
H 1.0920 3.5345 0.3805
C 0.3621 0.4674 -0.0925
C 0.5438 1.7751 0.6459
H -1.1292 -2.9914 -1.4080
H 0.0164 -1.5902 -1.7858
O 0.9541 2.7514 -0.1680
O 0.3452 1.9062 1.8227
H 0.0688 0.6166 -1.1264
H -0.5075 -0.2242 1.6005
C -0.9736 -1.5540 0.0930
C -0.6749 -2.0627 -1.1045
N -0.5347 -0.3360 0.5995
H -1.6411 -2.0740 0.7649

c1ccc(N2C[C@H]2c2ccncc2)cc1, C13H12N2

Rotational constants (GHz): 1.894, 0.279, 0.267

27
C13H12N2
C 4.0268 0.0318 -0.4675
C -4.3156 0.4432 0.1128
C -2.0232 -0.2423 -0.0181
H 0.6007 -1.3919 -2.0183
H -5.1483 1.0270 -0.2581
C 2.9321 1.9470 0.4842
H -0.4981 0.6706 -1.2799
C -0.0121 -1.4586 -1.1277
H 0.8217 1.7349 0.8488
H 5.0295 1.8672 0.0231
N 0.4412 -0.7507 0.0548
C -3.0776 0.5174 -0.5139
C -2.2684 -1.0389 1.0964
C 1.6618 -0.0407 -0.0089
H -3.7528 -1.6474 2.5210
H -2.9419 1.1609 -1.3729
H 4.9195 -0.4530 -0.8367
H -0.4912 -2.4100 -0.9426
C -0.6967 -0.2090 -0.6768
C 4.0899 1.3344 0.0134
C 2.8185 -0.6569 -0.4807
H 2.9703 2.9594 0.8607
C -3.5416 -1.0405 1.6501
H -1.4726 -1.6277 1.5299
C 1.7223 1.2660 0.4752
N -4.5640 -0.3193 1.1797
H 2.7699 -1.6729 -0.8480

C=C[C@H](OC#N)S(C)(=O)=O, C5H7NO3S

Rotational constants (GHz): 1.446, 1.122, 0.766

17
C5H7NO3S
C -0.3151 -1.4403 -1.4114
H -0.9524 -2.0068 -2.0866
H 2.4381 0.4220 0.7979
N -0.9940 -0.6488 3.5398
O 0.2426 -0.3351 1.4418
H 0.1009 -2.0903 -0.6472
C -0.4421 -0.4934 2.5326
H 0.4775 2.0189 -0.9554
O -2.3403 -0.9714 0.1513
S -1.3841 -0.2681 -0.6445
H 0.4594 -0.9159 -1.9617
C 2.1037 1.1177 0.0431
C -0.2931 0.6159 0.5073
O -1.7940 0.7066 -1.6094
C 0.8116 1.3200 -0.2007
H 2.8519 1.6624 -0.5123
H -0.9704 1.3066 1.0154